# Bond dissociation enthalpies, calculated (gas phase, 298.15 K, some bonds left out, ±2 kJ/mol)

## COC(O)(CCO)c1ccc(C)cc1

bond: radicals formed; bond dissociation enthalpy (kJ/mol)
- C-O: C[O] + Cc1ccc([C](O)CCO)cc1; 331.5
- C-C: CO[C](O)c1ccc(C)cc1 + [CH2]CO; 347.6
- C-O: [CH3] + Cc1ccc(C([O])(O)CCO)cc1; 358.7
- C-C: [CH2]C(O)(OC)c1ccc(C)cc1 + [CH2]O; 379.7
- C-H: [CH2]c1ccc(C(O)(CCO)OC)cc1 + [H]; 380.7
- C-O: CO[C](CCO)c1ccc(C)cc1 + [OH]; 386.1
- C-H: COC(O)(C[CH]O)c1ccc(C)cc1 + [H]; 395.3
- C-O: [CH2]CC(O)(OC)c1ccc(C)cc1 + [OH]; 402.0
- C-H: [CH2]OC(O)(CCO)c1ccc(C)cc1 + [H]; 406.4
- C-C: CO[C](O)CCO + Cc1cc[c]cc1; 420.2
- C-H: COC(O)([CH]CO)c1ccc(C)cc1 + [H]; 423.9
- C-C: COC(O)(CCO)c1cc[c]cc1 + [CH3]; 431.9
- O-H: COC(O)(CC[O])c1ccc(C)cc1 + [H]; 440.7
- O-H: COC([O])(CCO)c1ccc(C)cc1 + [H]; 450.0
- C-H: COC(O)(CCO)c1[c]cc(C)cc1 + [H]; 471.4
- C-H: COC(O)(CCO)c1c[c]c(C)cc1 + [H]; 477.5

## COC(O)(CF)S(C)(=O)=O

- C-S: CO[C](O)CF + C[S](=O)=O; 275.8
- C-S: COC(O)(CF)[S](=O)=O + [CH3]; 291.4
- C-O: C[O] + CS(=O)(=O)[C](O)CF; 352.5
- C-C: CO[C](O)S(C)(=O)=O + [CH2]F; 365.6
- C-O: CO[C](CF)S(C)(=O)=O + [OH]; 410.7
- C-H: [CH2]OC(O)(CF)S(C)(=O)=O + [H]; 411.6
- C-H: COC(O)([CH]F)S(C)(=O)=O + [H]; 418.2
- C-H: [CH2]S(=O)(=O)C(O)(CF)OC + [H]; 440.7
- C-F: [CH2]C(O)(OC)S(C)(=O)=O + [F]; 465.9

## COC(O)(CN(C)C)C(=O)O

- C-C: CO[C](O)C(=O)O + [CH2]N(C)C; 316.4
- C-O: C[O] + CN(C)C[C](O)C(=O)O; 326.8
- C-N: C[N]CC(O)(OC)C(=O)O + [CH3]; 333.1
- C-O: [CH3] + CN(C)CC([O])(O)C(=O)O; 345.6
- C-N: [CH2]C(O)(OC)C(=O)O + C[N]C; 362.3
- C-C: CO[C](O)CN(C)C + O=[C]O; 374.1
- C-O: CO[C](CN(C)C)C(=O)O + [OH]; 393.9
- C-H: [CH2]N(C)CC(O)(OC)C(=O)O + [H]; 401.0
- C-H: COC(O)([CH]N(C)C)C(=O)O + [H]; 409.3
- C-H: [CH2]OC(O)(CN(C)C)C(=O)O + [H]; 411.3
- O-H: COC(O)(CN(C)C)C([O])=O + [H]; 427.5
- C-O: COC(O)([C]=O)CN(C)C + [OH]; 475.3

## COC(O)(CN(C)C)C(C)=O

- C-C: CO[C](O)C(C)=O + [CH2]N(C)C; 265.0
- C-O: C[O] + CC(=O)[C](O)CN(C)C; 307.8
- C-N: C[N]CC(O)(OC)C(C)=O + [CH3]; 327.2
- C-C: CO[C](O)CN(C)C + C[C]=O; 327.7
- C-N: [CH2]C(O)(OC)C(C)=O + C[N]C; 337.7
- C-C: COC(O)([C]=O)CN(C)C + [CH3]; 363.7
- C-O: CO[C](CN(C)C)C(C)=O + [OH]; 370.6
- C-H: COC(O)([CH]N(C)C)C(C)=O + [H]; 385.9
- C-H: [CH2]N(C)CC(O)(OC)C(C)=O + [H]; 386.0
- C-H: [CH2]C(=O)C(O)(CN(C)C)OC + [H]; 404.1
- C-H: [CH2]OC(O)(CN(C)C)C(C)=O + [H]; 405.5
- O-H: COC([O])(CN(C)C)C(C)=O + [H]; 421.7

## COC(O)(CN)C(N)=O

- C-C: CO[C](O)C(N)=O + [CH2]N; 317.8
- C-O: C[O] + NC[C](O)C(N)=O; 337.7
- C-C: CO[C](O)CN + N[C]=O; 364.3
- C-N: [CH2]C(O)(OC)C(N)=O + [NH2]; 383.8
- C-H: COC(O)([CH]N)C(N)=O + [H]; 400.3
- C-O: CO[C](CN)C(N)=O + [OH]; 405.1
- C-H: [CH2]OC(O)(CN)C(N)=O + [H]; 409.0
- N-H: COC(O)(C[NH])C(N)=O + [H]; 432.2
- C-N: COC(O)([C]=O)CN + [NH2]; 435.1
- O-H: COC([O])(CN)C(N)=O + [H]; 449.1
- N-H: COC(O)(CN)C([NH])=O + [H]; 483.6

## COC(O)(CN)CC(N)=O

- C-C: CO[C](O)CC(N)=O + [CH2]N; 349.8
- C-O: [CH3] + NCC([O])(O)CC(N)=O; 358.3
- C-C: CO[C](O)CN + [CH2]C(N)=O; 363.2
- C-N: [CH2]C(O)(CC(N)=O)OC + [NH2]; 371.7
- C-O: C[O] + NC[C](O)CC(N)=O; 373.1
- C-C: [CH2]C(O)(CN)OC + N[C]=O; 376.2
- C-H: COC(O)([CH]N)CC(N)=O + [H]; 385.1
- C-H: [CH2]OC(O)(CN)CC(N)=O + [H]; 404.2
- C-H: COC(O)([CH]C(N)=O)CN + [H]; 407.8
- C-O: CO[C](CN)CC(N)=O + [OH]; 422.3
- N-H: COC(O)(C[NH])CC(N)=O + [H]; 424.4
- C-N: COC(O)(CN)C[C]=O + [NH2]; 425.8
- N-H: COC(O)(CN)CC([NH])=O + [H]; 483.2

## COC(O)(CN)CN(C)C

- C-N: C[N]CC(O)(CN)OC + [CH3]; 330.1
- C-C: CO[C](O)CN + [CH2]N(C)C; 330.8
- C-N: [CH2]C(O)(CN)OC + C[N]C; 332.3
- C-C: CO[C](O)CN(C)C + [CH2]N; 335.8
- C-O: [CH3] + CN(C)CC([O])(O)CN; 344.8
- C-N: [CH2]C(O)(CN(C)C)OC + [NH2]; 366.1
- C-O: C[O] + CN(C)C[C](O)CN; 370.2
- C-H: COC(O)([CH]N)CN(C)C + [H]; 380.3
- C-H: [CH2]N(C)CC(O)(CN)OC + [H]; 390.4
- C-H: COC(O)([CH]N(C)C)CN + [H]; 394.5
- C-H: [CH2]OC(O)(CN)CN(C)C + [H]; 398.5
- N-H: COC(O)(C[NH])CN(C)C + [H]; 422.4
- C-O: CO[C](CN)CN(C)C + [OH]; 426.9

## COC(O)(CN)Cc1ccco1

- C-C: CO[C](O)CN + [CH2]c1ccco1; 305.3
- C-O: [CH3] + NCC([O])(O)Cc1ccco1; 346.8
- C-C: CO[C](O)Cc1ccco1 + [CH2]N; 355.5
- C-H: COC(O)([CH]c1ccco1)CN + [H]; 358.2
- C-N: [CH2]C(O)(Cc1ccco1)OC + [NH2]; 375.8
- C-O: C[O] + NC[C](O)Cc1ccco1; 379.4
- C-H: COC(O)([CH]N)Cc1ccco1 + [H]; 393.3
- C-H: [CH2]OC(O)(CN)Cc1ccco1 + [H]; 410.2
- N-H: COC(O)(C[NH])Cc1ccco1 + [H]; 425.9
- C-O: CO[C](CN)Cc1ccco1 + [OH]; 431.9
- O-H: COC([O])(CN)Cc1ccco1 + [H]; 450.2
- C-C: [CH2]C(O)(CN)OC + [c]1ccco1; 472.2
- C-H: COC(O)(CN)Cc1cc[c]o1 + [H]; 500.2
- C-H: COC(O)(CN)Cc1c[c]co1 + [H]; 500.8
- C-H: COC(O)(CN)Cc1[c]cco1 + [H]; 511.7